Calculated conformers (isolated molecules, atoms numbered as in the SMILES, hydrogens last, machine-learned potential, ±0.1 kcal/mol):

**CCc1ccc(C(C)=O)c(C[C@@H]2CSCN[C@@H]2N)c1**

conformer	shape	ΔE (kcal/mol)
1	C1-C2-C3-C4 96°; C5-C6-C7-C8 7°; C6-C10-C11-C12 71°; C10-C11-C12-C13 -177°; N16-C17-N18-H39 169°; C11 on C12 equatorial; N18 on C17 axial	0.00
2	C1-C2-C3-C4 89°; C5-C6-C7-C8 -20°; C6-C10-C11-C12 107°; C10-C11-C12-C13 -65°; N16-C17-N18-H39 179°; C11 on C12 equatorial; N18 on C17 axial	0.57
3	C1-C2-C3-C4 -100°; C5-C6-C7-C8 7°; C6-C10-C11-C12 67°; C10-C11-C12-C13 -157°; N16-C17-N18-H39 64°; C11 on C12 axial; N18 on C17 equatorial	2.17
4	C1-C2-C3-C4 94°; C5-C6-C7-C8 40°; C6-C10-C11-C12 113°; C10-C11-C12-C13 -49°; N16-C17-N18-H39 70°; C11 on C12 axial; N18 on C17 equatorial	2.57
5	C1-C2-C3-C4 -87°; C5-C6-C7-C8 -22°; C6-C10-C11-C12 107°; C10-C11-C12-C13 -58°; N16-C17-N18-H39 -88°; C11 on C12 equatorial; N18 on C17 axial	2.99

**CCc1ccc(C(C)=O)c(C[C@@H]2CSCN[C@H]2N)c1**

conformer	shape	ΔE (kcal/mol)
1	C1-C2-C3-C4 91°; C5-C6-C7-C8 16°; C6-C10-C11-C12 63°; C10-C11-C12-C13 -151°; N16-C17-N18-H39 -176°; C11 on C12 equatorial; N18 on C17 equatorial	0.00
2	C1-C2-C3-C4 97°; C5-C6-C7-C8 32°; C6-C10-C11-C12 86°; C10-C11-C12-C13 48°; N16-C17-N18-H39 -173°; C11 on C12 equatorial; N18 on C17 equatorial; hydrogen bond N18-H···O9 2.07 Å	0.57
3	C1-C2-C3-C4 84°; C5-C6-C7-C8 34°; C6-C10-C11-C12 85°; C10-C11-C12-C13 48°; N16-C17-N18-H39 -173°; C11 on C12 equatorial; N18 on C17 equatorial; hydrogen bond N18-H···O9 2.07 Å	0.58
4	C1-C2-C3-C4 -156°; C5-C6-C7-C8 -22°; C6-C10-C11-C12 108°; C10-C11-C12-C13 -58°; N16-C17-N18-H39 -171°; C11 on C12 equatorial; N18 on C17 equatorial	0.67
5	C1-C2-C3-C4 -179°; C5-C6-C7-C8 -125°; C6-C10-C11-C12 90°; C10-C11-C12-C13 61°; N16-C17-N18-H39 -79°; C11 on C12 equatorial; N18 on C17 equatorial	1.62

**COC(=O)C1=CCC[C@@H]1c1ccc(Cl)cc1**

conformer	shape	ΔE (kcal/mol)
1	C1-O2-C3-O4 0°; O2-C3-C5-C6 4°; C8-C9-C10-C11 117°	0.00
2	C1-O2-C3-O4 1°; O2-C3-C5-C6 5°; C8-C9-C10-C11 -52°	0.02
3	C1-O2-C3-O4 2°; O2-C3-C5-C6 179°; C8-C9-C10-C11 107°	0.06
4	C1-O2-C3-O4 1°; O2-C3-C5-C6 19°; C8-C9-C10-C11 110°	0.31

**N#CC[C@@H]1O[C@H]1CO**

conformer	shape	ΔE (kcal/mol)
1	C2-C3-C4-O5 160°; O5-C6-C7-O8 40°; C6-C7-O8-H15 -54°	0.00
2	C2-C3-C4-O5 -81°; O5-C6-C7-O8 42°; C6-C7-O8-H15 -54°	0.49
3	C2-C3-C4-O5 -82°; O5-C6-C7-O8 -75°; C6-C7-O8-H15 61°	1.41
4	C2-C3-C4-O5 162°; O5-C6-C7-O8 166°; C6-C7-O8-H15 -64°	1.87
5	C2-C3-C4-O5 161°; O5-C6-C7-O8 -86°; C6-C7-O8-H15 -180°	2.48

**C#C[C@@H]1C[C@@](C)(N)[C@@H]1NO[Si](C)(C)CBr**

conformer	shape	ΔE (kcal/mol)
1	C4-C5-N7-H23 -74°; C5-C8-N9-O10 59°; C8-N9-O10-Si11 122°; N9-O10-Si11-C12 179°; O10-Si11-C14-Br15 174°	0.00
2	C4-C5-N7-H23 39°; C5-C8-N9-O10 176°; C8-N9-O10-Si11 -123°; N9-O10-Si11-C12 177°; O10-Si11-C14-Br15 178°	0.29
3	C4-C5-N7-H23 -75°; C5-C8-N9-O10 59°; C8-N9-O10-Si11 124°; N9-O10-Si11-C12 -62°; O10-Si11-C14-Br15 -178°	0.42
4	C4-C5-N7-H23 -72°; C5-C8-N9-O10 -180°; C8-N9-O10-Si11 -129°; N9-O10-Si11-C12 65°; O10-Si11-C14-Br15 -48°	0.98
5	C4-C5-N7-H23 38°; C5-C8-N9-O10 167°; C8-N9-O10-Si11 153°; N9-O10-Si11-C12 59°; O10-Si11-C14-Br15 -177°	1.63

**C#C[C@@H]1C[C@](C)(N)[C@@H]1NO[Si](C)(C)CBr**

conformer	shape	ΔE (kcal/mol)
1	C4-C5-N7-H23 -177°; C5-C8-N9-O10 59°; C8-N9-O10-Si11 126°; N9-O10-Si11-C12 -177°; O10-Si11-C14-Br15 -60°	0.00
2	C4-C5-N7-H23 65°; C5-C8-N9-O10 59°; C8-N9-O10-Si11 122°; N9-O10-Si11-C12 179°; O10-Si11-C14-Br15 174°	0.45
3	C4-C5-N7-H23 -177°; C5-C8-N9-O10 -179°; C8-N9-O10-Si11 -128°; N9-O10-Si11-C12 -61°; O10-Si11-C14-Br15 178°	1.99
4	C4-C5-N7-H23 -45°; C5-C8-N9-O10 -179°; C8-N9-O10-Si11 -121°; N9-O10-Si11-C12 58°; O10-Si11-C14-Br15 -67°	2.28
5	C4-C5-N7-H23 96°; C5-C8-N9-O10 75°; C8-N9-O10-Si11 127°; N9-O10-Si11-C12 64°; O10-Si11-C14-Br15 180°	2.66